Electron affinities of radicals, calculated (gas phase, 298.15 K, ±0.02 eV)

radical                   anion                      electron affinity (eV)
N#C[CH]C(O)C[N+](=O)[O-]  N#C[CH-]C(O)C[N+](=O)[O-]  2.430
N#CCC([O])C[N+](=O)[O-]   N#CCC([O-])C[N+](=O)[O-]   3.370
O=COC(=O)[C]1CCS1         O=COC(=O)[C-]1CCS1         2.059